Computed isomers (isolated molecules, 298.15 K):

**C14H16N2 (±3 kJ/mol)**

isomer,ΔH relative to the lowest isomer listed (kJ/mol)
c1cc(NC2CCCC2)c2cnccc2c1,0
C=C(c1cnc2ccccc2n1)C(C)(C)C,36
c1ccc2c(CC3CCCC3)nncc2c1,70
c1ccc(CCNNc2ccccc2)cc1,105
C(#C[C@H]1C[C@H]2CCC[C@H]2C1)c1cnccn1,182
C#Cc1ccc(/C=N/C2CCCCC2)cn1,196

**C4H5NO3S (±1.7 kJ/mol)**

isomer,ΔH relative to the lowest isomer listed (kJ/mol)
CS(=O)(=O)[C@@H]1O[C@H]1C#N,0
CSC(=C=O)C[N+](=O)[O-],136
CSCC(=C=O)[N+](=O)[O-],152
C[S@@](=O)C#CC[N+](=O)[O-],329
C[S@@](=O)C1=C[C@H]1[N+](=O)[O-],356
C[S@@](=O)[C@H]1C=C1[N+](=O)[O-],399

**C11H19N (±0.9 kJ/mol)**

isomer,ΔH relative to the lowest isomer listed (kJ/mol)
C=C[C@@H]1C[C@H]2CCCCC[C@@H]2N1,0
C=C[C@@H]1C[C@H]2CCCCC[C@H]2N1,1
C=C[C@@H]1C[C@@H]2CCCCC[C@@H]2N1,2
C=C[C@@H]1C[C@@H]2CCCCC[C@H]2N1,4

**C6H12N2 (±0.8 kJ/mol)**

isomer,ΔH relative to the lowest isomer listed (kJ/mol)
C=CC[C@@H]1C[N@@]1CN,0
C=CC[C@@H]1C[N@]1CN,13

**C6H12N2O2 (±0.8 kJ/mol)**

isomer,ΔH relative to the lowest isomer listed (kJ/mol)
CO/C(C)=N/CNC(C)=O,0
CO/C(C)=N\CNC(C)=O,20

**C16H20O3 (±1.2 kJ/mol)**

isomer,ΔH relative to the lowest isomer listed (kJ/mol)
O=C(O[C@@H]1CC[C@H]2CCC[C@@H]2C1)c1ccc(O)cc1,0
O=C(O[C@@H]1CC[C@@H]2CCC[C@H]2C1)c1ccc(O)cc1,0
O=C(O[C@@H]1CC[C@@H]2CCC[C@@H]2C1)c1ccc(O)cc1,2
O=C(O[C@@H]1CC[C@H]2CCC[C@H]2C1)c1ccc(O)cc1,3

**C15H24BrN3O3S (±1.4 kJ/mol)**

isomer,ΔH relative to the lowest isomer listed (kJ/mol)
CC(=O)N[C@@H]1C[C@H]1SC[C@H]1C[C@@](Br)(OC(N)=O)C[C@H]2[C@@H]1C[C@H]2N,0
CC(=O)N[C@@H]1C[C@@H]1SC[C@@H]1C[C@@](Br)(OC(N)=O)C[C@@H]2[C@H]1C[C@H]2N,3
CC(=O)N[C@@H]1C[C@H]1SC[C@@H]1C[C@@](Br)(OC(N)=O)C[C@H]2[C@@H]1C[C@H]2N,10
CC(=O)N[C@@H]1C[C@H]1SC[C@@H]1C[C@](Br)(OC(N)=O)C[C@@H]2[C@H]1C[C@H]2N,17

**C14H11F3O (±3 kJ/mol)**

isomer,ΔH relative to the lowest isomer listed (kJ/mol)
Oc1cccc(Cc2ccc(C(F)(F)F)cc2)c1,0
FC(F)(F)Oc1cccc(Cc2ccccc2)c1,16
O[C@@H](c1ccccc1)c1ccc(C(F)(F)F)cc1,18
FC(F)(F)Cc1cccc(Oc2ccccc2)c1,28
COc1ccc(-c2ccc(C(F)(F)F)cc2)cc1,38
FC(F)(F)COc1cccc(-c2ccccc2)c1,41
FC(F)(F)c1cccc(OCc2ccccc2)c1,48
FC(F)(F)c1cccc(COc2ccccc2)c1,50